**Conformers, computed (isolated molecules, atoms numbered as in the SMILES, hydrogens last, ±0.004 eV)**

**CC(=O)C/C=C\C=N\C(F)(F)F**

| conformer | shape | ΔE (eV) |
| --- | --- | --- |
| 1 | C1-C2-C4-C5 171°; C2-C4-C5-C6 -176°; C5-C6-C7-N8 -4°; C7-N8-C9-F10 -122° | 0.000 |
| 2 | C1-C2-C4-C5 162°; C2-C4-C5-C6 -72°; C5-C6-C7-N8 4°; C7-N8-C9-F10 -1° | 0.012 |
| 3 | C1-C2-C4-C5 78°; C2-C4-C5-C6 77°; C5-C6-C7-N8 -179°; C7-N8-C9-F10 2° | 0.018 |
| 4 | C1-C2-C4-C5 91°; C2-C4-C5-C6 -112°; C5-C6-C7-N8 178°; C7-N8-C9-F10 -55° | 0.051 |

**CN(C)COCC=O**

| conformer | shape | ΔE (eV) |
| --- | --- | --- |
| 1 | C1-N2-C4-O5 -157°; N2-C4-O5-C6 65°; C4-O5-C6-C7 -74°; O5-C6-C7-O8 152° | 0.000 |
| 2 | C1-N2-C4-O5 64°; N2-C4-O5-C6 179°; C4-O5-C6-C7 177°; O5-C6-C7-O8 178° | 0.039 |
| 3 | C1-N2-C4-O5 -168°; N2-C4-O5-C6 67°; C4-O5-C6-C7 -175°; O5-C6-C7-O8 -171° | 0.045 |
| 4 | C1-N2-C4-O5 -68°; N2-C4-O5-C6 -66°; C4-O5-C6-C7 -76°; O5-C6-C7-O8 5° | 0.046 |
| 5 | C1-N2-C4-O5 -63°; N2-C4-O5-C6 179°; C4-O5-C6-C7 76°; O5-C6-C7-O8 -3° | 0.049 |

**COC(=O)[C@@]12NCC[C@@]1(NO)CC[C@H]2C(C)=O**

| conformer | shape | ΔE (eV) |
| --- | --- | --- |
| 1 | C1-O2-C3-O4 -4°; O2-C3-C5-N6 -5°; C8-C9-N10-O11 59°; C9-N10-O11-H27 123°; C13-C14-C15-C16 -45° | 0.000 |
| 2 | C1-O2-C3-O4 5°; O2-C3-C5-N6 172°; C8-C9-N10-O11 60°; C9-N10-O11-H27 124°; C13-C14-C15-C16 -50° | 0.014 |
| 3 | C1-O2-C3-O4 6°; O2-C3-C5-N6 -160°; C8-C9-N10-O11 60°; C9-N10-O11-H27 123°; C13-C14-C15-C16 -160° | 0.079 |

**COC(=O)[C@@]12NCC[C@]1(NO)CC[C@@H]2C(C)=O**

| conformer | shape | ΔE (eV) |
| --- | --- | --- |
| 1 | C1-O2-C3-O4 0°; O2-C3-C5-N6 -10°; C8-C9-N10-O11 -167°; C9-N10-O11-H27 -93°; C13-C14-C15-C16 40°; hydrogen bond O11-H···O4 1.91 Å | 0.000 |
| 2 | C1-O2-C3-O4 -1°; O2-C3-C5-N6 -11°; C8-C9-N10-O11 -76°; C9-N10-O11-H27 128°; C13-C14-C15-C16 32°; hydrogen bond N10-H···O4 2.29 Å | 0.056 |
| 3 | C1-O2-C3-O4 1°; O2-C3-C5-N6 166°; C8-C9-N10-O11 -168°; C9-N10-O11-H27 -95°; C13-C14-C15-C16 41° | 0.092 |
| 4 | C1-O2-C3-O4 2°; O2-C3-C5-N6 -6°; C8-C9-N10-O11 -74°; C9-N10-O11-H27 128°; C13-C14-C15-C16 -179°; hydrogen bond N10-H···O4 2.26 Å | 0.125 |
| 5 | C1-O2-C3-O4 2°; O2-C3-C5-N6 -6°; C8-C9-N10-O11 -67°; C9-N10-O11-H27 127°; C13-C14-C15-C16 167° | 0.133 |